Deprotonation enthalpies, computed (isolated molecules, 298.15 K, from a machine-learned potential, ±2 kJ/mol)

NC(O)(CC1CO1)C(=O)O:

ion formed,atom,deprotonation enthalpy (kJ/mol)
NC(O)(CC1CO1)C(=O)[O-],O,1377

CC(=O)OC=CC[N+](=O)[O-]:

ion formed,atom,deprotonation enthalpy (kJ/mol)
CC(=O)OC=C[CH-][N+](=O)[O-],C,1418
[CH2-]C(=O)OC=CC[N+](=O)[O-],C,1476

NCN=CC=Cc1ccccc1:

ion formed,atom,deprotonation enthalpy (kJ/mol)
[NH-]CN=CC=Cc1ccccc1,N,1620